Electron affinities of radicals (calculated, isolated molecules, 298.15 K, machine-learned potential, ±2 kJ/mol)

radical: anion; electron affinity (kJ/mol)
CCC1C[C](C(=O)O)CCC1Cl: CCC1C[C-](C(=O)O)CCC1Cl; 178.0
CCC1CC(C([O])=O)CCC1Cl: CCC1CC(C(=O)[O-])CCC1Cl; 348.6